**Calculated bond strengths (isolated molecules, 298.15 K, from a machine-learned potential, ±1.8 kJ/mol)**

C#CCCN=C=N:

| bond | radicals formed | bond dissociation enthalpy (kJ/mol) |
| --- | --- | --- |
| C-C | C#C[CH2] + [CH2]N=C=N | 302.0 |
| C-N | C#CC[CH2] + [N]=C=N | 317.3 |
| N-H | C#CCCN=C=[N] + [H] (hydrogen atom) | 374.0 |
| C-H | C#C[CH]CN=C=N + [H] (hydrogen atom) | 379.5 |
| C-H | C#CC[CH]N=C=N + [H] (hydrogen atom) | 389.5 |
| C-C | [C]#C + [CH2]CN=C=N | 528.4 |
| C-H | [C]#CCCN=C=N + [H] (hydrogen atom) | 557.6 |

C#CCN=C=N:

| bond | radicals formed | bond dissociation enthalpy (kJ/mol) |
| --- | --- | --- |
| C-N | C#C[CH2] + [N]=C=N | 255.3 |
| C-H | C#C[CH]N=C=N + [H] (hydrogen atom) | 346.4 |
| N-H | C#CCN=C=[N] + [H] (hydrogen atom) | 374.9 |
| C-C | [C]#C + [CH2]N=C=N | 483.3 |
| C-H | [C]#CCN=C=N + [H] (hydrogen atom) | 559.0 |

C=CCCN=C=N:

| bond | radicals formed | bond dissociation enthalpy (kJ/mol) |
| --- | --- | --- |
| C-C | [CH2]C=C (allyl radical) + [CH2]N=C=N | 288.0 |
| C-N | [CH2]CC=C + [N]=C=N | 316.5 |
| C-H | C=C[CH]CN=C=N + [H] (hydrogen atom) | 361.2 |
| N-H | C=CCCN=C=[N] + [H] (hydrogen atom) | 373.5 |
| C-H | C=CC[CH]N=C=N + [H] (hydrogen atom) | 387.9 |
| C-C | [CH]=C (vinyl radical) + [CH2]CN=C=N | 426.6 |
| C-H | C=[C]CCN=C=N + [H] (hydrogen atom) | 451.8 |
| C-H | [CH]=CCCN=C=N + [H] (hydrogen atom) | 466.9 |

C=CCN=C=N:

| bond | radicals formed | bond dissociation enthalpy (kJ/mol) |
| --- | --- | --- |
| C-N | [CH2]C=C (allyl radical) + [N]=C=N | 248.9 |
| C-H | C=C[CH]N=C=N + [H] (hydrogen atom) | 331.5 |
| N-H | C=CCN=C=[N] + [H] (hydrogen atom) | 372.0 |
| C-C | [CH]=C (vinyl radical) + [CH2]N=C=N | 389.2 |
| C-H | C=[C]CN=C=N + [H] (hydrogen atom) | 456.5 |
| C-H | [CH]=CCN=C=N + [H] (hydrogen atom) | 466.2 |

CC(=O)CCN=C=N:

| bond | radicals formed | bond dissociation enthalpy (kJ/mol) |
| --- | --- | --- |
| C-N | [CH2]CC(C)=O + [N]=C=N | 316.6 |
| C-C | [CH2]C(C)=O + [CH2]N=C=N | 328.0 |
| C-C | [CH3] (methyl radical) + N=C=NCC[C]=O | 357.3 |
| C-C | C[C]=O (acetyl radical) + [CH2]CN=C=N | 358.3 |
| N-H | CC(=O)CCN=C=[N] + [H] (hydrogen atom) | 375.6 |
| C-H | CC(=O)C[CH]N=C=N + [H] (hydrogen atom) | 389.5 |
| C-H | CC(=O)[CH]CN=C=N + [H] (hydrogen atom) | 397.4 |
| C-H | [CH2]C(=O)CCN=C=N + [H] (hydrogen atom) | 403.3 |

CC(C)(C)CN=C=N:

| bond | radicals formed | bond dissociation enthalpy (kJ/mol) |
| --- | --- | --- |
| C-N | [CH2]C(C)(C)C + [N]=C=N | 319.0 |
| C-C | C[C](C)C (tert-butyl radical) + [CH2]N=C=N | 339.4 |
| N-H | CC(C)(C)CN=C=[N] + [H] (hydrogen atom) | 369.2 |
| C-C | [CH3] (methyl radical) + C[C](C)CN=C=N | 372.1 |
| C-H | CC(C)(C)[CH]N=C=N + [H] (hydrogen atom) | 387.6 |
| C-H | [CH2]C(C)(C)CN=C=N + [H] (hydrogen atom) | 428.8 |